**Conformers, calculated (gas phase, atoms numbered as in the SMILES, hydrogens last, ±0.4 kJ/mol)**

COCCOCBr:

| conformer | shape | ΔE (kJ/mol) |
| --- | --- | --- |
| 1 | C1-O2-C3-C4 178°; O2-C3-C4-O5 -69°; C3-C4-O5-C6 92°; C4-O5-C6-Br7 76° | 0.00 |
| 2 | C1-O2-C3-C4 -179°; O2-C3-C4-O5 -179°; C3-C4-O5-C6 177°; C4-O5-C6-Br7 72° | 2.69 |
| 3 | C1-O2-C3-C4 -89°; O2-C3-C4-O5 71°; C3-C4-O5-C6 -172°; C4-O5-C6-Br7 -71° | 3.98 |
| 4 | C1-O2-C3-C4 178°; O2-C3-C4-O5 56°; C3-C4-O5-C6 46°; C4-O5-C6-Br7 65° | 4.66 |
| 5 | C1-O2-C3-C4 -72°; O2-C3-C4-O5 83°; C3-C4-O5-C6 -177°; C4-O5-C6-Br7 74° | 4.92 |

COCCOCC(=O)OC:

| conformer | shape | ΔE (kJ/mol) |
| --- | --- | --- |
| 1 | C1-O2-C3-C4 175°; O2-C3-C4-O5 -74°; C3-C4-O5-C6 170°; C4-O5-C6-C7 73°; O5-C6-C7-O8 -2° | 0.00 |
| 2 | C1-O2-C3-C4 179°; O2-C3-C4-O5 81°; C3-C4-O5-C6 -65°; C4-O5-C6-C7 -66°; O5-C6-C7-O8 -5° | 0.89 |
| 3 | C1-O2-C3-C4 67°; O2-C3-C4-O5 -86°; C3-C4-O5-C6 178°; C4-O5-C6-C7 -76°; O5-C6-C7-O8 -2° | 1.17 |
| 4 | C1-O2-C3-C4 -180°; O2-C3-C4-O5 179°; C3-C4-O5-C6 -179°; C4-O5-C6-C7 75°; O5-C6-C7-O8 -167° | 3.69 |

COCCOCC(C)C:

| conformer | shape | ΔE (kJ/mol) |
| --- | --- | --- |
| 1 | C1-O2-C3-C4 180°; O2-C3-C4-O5 180°; C3-C4-O5-C6 180°; C4-O5-C6-C7 179°; O5-C6-C7-C8 -61° | 0.00 |
| 2 | C1-O2-C3-C4 -175°; O2-C3-C4-O5 74°; C3-C4-O5-C6 -176°; C4-O5-C6-C7 -179°; O5-C6-C7-C8 176° | 0.91 |
| 3 | C1-O2-C3-C4 175°; O2-C3-C4-O5 -75°; C3-C4-O5-C6 175°; C4-O5-C6-C7 177°; O5-C6-C7-C8 176° | 1.25 |
| 4 | C1-O2-C3-C4 -180°; O2-C3-C4-O5 78°; C3-C4-O5-C6 -79°; C4-O5-C6-C7 -173°; O5-C6-C7-C8 -61° | 2.19 |
| 5 | C1-O2-C3-C4 175°; O2-C3-C4-O5 -75°; C3-C4-O5-C6 176°; C4-O5-C6-C7 178°; O5-C6-C7-C8 62° | 2.33 |

COCCOCC(F)(F)F:

| conformer | shape | ΔE (kJ/mol) |
| --- | --- | --- |
| 1 | C1-O2-C3-C4 -180°; O2-C3-C4-O5 -180°; C3-C4-O5-C6 -180°; C4-O5-C6-C7 180°; O5-C6-C7-F8 -61° | 0.00 |
| 2 | C1-O2-C3-C4 179°; O2-C3-C4-O5 176°; C3-C4-O5-C6 164°; C4-O5-C6-C7 82°; O5-C6-C7-F8 175° | 1.07 |
| 3 | C1-O2-C3-C4 -177°; O2-C3-C4-O5 75°; C3-C4-O5-C6 -175°; C4-O5-C6-C7 -176°; O5-C6-C7-F8 -60° | 1.14 |
| 4 | C1-O2-C3-C4 86°; O2-C3-C4-O5 -74°; C3-C4-O5-C6 178°; C4-O5-C6-C7 179°; O5-C6-C7-F8 60° | 1.47 |
| 5 | C1-O2-C3-C4 177°; O2-C3-C4-O5 -73°; C3-C4-O5-C6 -169°; C4-O5-C6-C7 -84°; O5-C6-C7-F8 64° | 2.62 |